# Isomers, computed (gas phase, 298.15 K, ±0.011 eV)

## C9H16N2O2

isomer: relative enthalpy (eV)
C1C[C@H]2NCCO[C@H]3OCN[C@]32C1: 0.000
C1C[C@H]2NCCO[C@@H]3OCN[C@]32C1: 1.123
C1C[C@H]2NCCO[C@@H]3OCN[C@@]32C1: 0.044
C1C[C@H]2NCCO[C@H]3OCN[C@@]32C1: 0.476

## C4H5BF3NO3

O=C1N[C@H](B(O)O)[C@H]1C(F)(F)F: 0.000
O=C1N[C@H](B(O)O)[C@@H]1C(F)(F)F: 0.017

## C10H16BF3O3S

OB(O)[C@H]1CCO[C@@H]2[C@H](CCS[C@@H]2C(F)(F)F)C1: 0.166
OB(O)[C@H]1CCO[C@@H]2[C@H](CCS[C@H]2C(F)(F)F)C1: 0.025
OB(O)[C@H]1CCO[C@H]2[C@H](CCS[C@@H]2C(F)(F)F)C1: 0.000
OB(O)[C@H]1CCO[C@H]2[C@@H](CCS[C@H]2C(F)(F)F)C1: 0.006

## C15H15N3S2

C(=N/[C@H]1CCCc2c1ccc1c2SCC1)/c1ncsn1: 0.122
C(=N\[C@H]1CCCc2c1ccc1c2SCC1)/c1ncsn1: 0.000

## C3H4ClNO2

O/N=C\[C@]1(Cl)CO1: 0.058
O/N=C/[C@]1(Cl)CO1: 0.000

## C7H15OP

COC/C(C)=C/P(C)C: 0.001
COC/C(C)=C\P(C)C: 0.000

## C16H13N3O

C(=C\c1cccc2ccccc12)/COc1ccnnn1: 0.000
C(=C/c1cccc2ccccc12)/COc1ccnnn1: 0.080

## C19H30

C(#C[C@H]1CCC[C@H]2CCCCCC[C@H]21)C1CCCC1: 0.053
C(#C[C@H]1CCC[C@@H]2CCCCCC[C@H]21)C1CCCC1: 0.000
C(#C[C@H]1CCC[C@@H]2CCCCCC[C@@H]21)C1CCCC1: 0.089
C(#C[C@H]1CCC[C@H]2CCCCCC[C@@H]21)C1CCCC1: 0.041